Conformers (calculated, isolated molecules, atoms numbered as in the SMILES, hydrogens last, ±0.4 kJ/mol):

CSC[C@H](O)[C@@H](O)C(F)(F)F

conformer: shape | energy above the lowest (kJ/mol)
1: C1-S2-C3-C4 -68°; S2-C3-C4-O5 -50°; C3-C4-O5-H18 35°; C3-C4-C6-O7 73°; C4-C6-O7-H20 42°; hydrogen bond O7-H···O5 2.12 Å | 0.00
2: C1-S2-C3-C4 75°; S2-C3-C4-O5 -172°; C3-C4-O5-H18 167°; C3-C4-C6-O7 73°; C4-C6-O7-H20 34°; hydrogen bond O7-H···O5 2.12 Å | 3.98
3: C1-S2-C3-C4 -73°; S2-C3-C4-O5 -54°; C3-C4-O5-H18 46°; C3-C4-C6-O7 175°; C4-C6-O7-H20 -41°; hydrogen bond O7-H···O5 2.10 Å | 5.14
4: C1-S2-C3-C4 103°; S2-C3-C4-O5 -49°; C3-C4-O5-H18 52°; C3-C4-C6-O7 72°; C4-C6-O7-H20 45°; hydrogen bond O7-H···O5 2.15 Å | 6.77
5: C1-S2-C3-C4 -171°; S2-C3-C4-O5 -169°; C3-C4-O5-H18 167°; C3-C4-C6-O7 73°; C4-C6-O7-H20 34°; hydrogen bond O7-H···O5 2.12 Å | 8.80

CSC[C@H](O)[C@H](O)CCO

1: C1-S2-C3-C4 -69°; S2-C3-C4-O5 -49°; C3-C4-O5-H17 36°; C3-C4-C6-O7 64°; C4-C6-O7-H19 50°; hydrogen bond O7-H···O5 2.21 Å; hydrogen bond O10-H···O7 2.00 Å | 0.00
2: C1-S2-C3-C4 -70°; S2-C3-C4-O5 -52°; C3-C4-O5-H17 39°; C3-C4-C6-O7 65°; C4-C6-O7-H19 45°; hydrogen bond O7-H···O5 2.16 Å | 7.07
3: C1-S2-C3-C4 -74°; S2-C3-C4-O5 -59°; C3-C4-O5-H17 54°; C3-C4-C6-O7 177°; C4-C6-O7-H19 -44°; hydrogen bond O7-H···O5 2.20 Å; hydrogen bond O10-H···O5 1.90 Å | 7.92
4: C1-S2-C3-C4 -71°; S2-C3-C4-O5 -53°; C3-C4-O5-H17 42°; C3-C4-C6-O7 62°; C4-C6-O7-H19 47°; hydrogen bond O7-H···O5 2.20 Å | 10.48
5: C1-S2-C3-C4 -73°; S2-C3-C4-O5 -60°; C3-C4-O5-H17 50°; C3-C4-C6-O7 -176°; C4-C6-O7-H19 -48°; hydrogen bond O7-H···O5 2.25 Å | 12.07

CSC[C@H](O)[C@@H](O)OC(C)=O

1: C1-S2-C3-C4 -71°; S2-C3-C4-O5 -56°; C3-C4-O5-H18 42°; C3-C4-C6-O7 -66°; C4-C6-O7-H20 -171°; hydrogen bond O7-H···O11 2.16 Å | 0.00
2: C1-S2-C3-C4 75°; S2-C3-C4-O5 -169°; C3-C4-O5-H18 -82°; C3-C4-C6-O7 73°; C4-C6-O7-H20 -174°; hydrogen bond O5-H···O7 2.16 Å; hydrogen bond O7-H···O11 2.10 Å | 3.53
3: C1-S2-C3-C4 -67°; S2-C3-C4-O5 -51°; C3-C4-O5-H18 35°; C3-C4-C6-O7 76°; C4-C6-O7-H20 40°; hydrogen bond O7-H···O5 2.07 Å | 3.66
4: C1-S2-C3-C4 -125°; S2-C3-C4-O5 45°; C3-C4-O5-H18 -41°; C3-C4-C6-O7 -62°; C4-C6-O7-H20 -172°; hydrogen bond O7-H···O11 2.14 Å | 5.31
5: C1-S2-C3-C4 -79°; S2-C3-C4-O5 -71°; C3-C4-O5-H18 -175°; C3-C4-C6-O7 176°; C4-C6-O7-H20 -170°; hydrogen bond O7-H···O11 2.17 Å | 7.91

CSC[C@H](O)[C@H](O)P(C)C

1: C1-S2-C3-C4 -74°; S2-C3-C4-O5 -58°; C3-C4-O5-H17 50°; C3-C4-C6-O7 -173°; C4-C6-O7-H19 -50° | 0.00
2: C1-S2-C3-C4 -68°; S2-C3-C4-O5 81°; C3-C4-O5-H17 -177°; C3-C4-C6-O7 -48°; C4-C6-O7-H19 80° | 3.00
3: C1-S2-C3-C4 -71°; S2-C3-C4-O5 -54°; C3-C4-O5-H17 40°; C3-C4-C6-O7 -58°; C4-C6-O7-H19 -160° | 4.82
4: C1-S2-C3-C4 154°; S2-C3-C4-O5 -66°; C3-C4-O5-H17 51°; C3-C4-C6-O7 -175°; C4-C6-O7-H19 -48°; hydrogen bond O7-H···O5 2.28 Å | 4.90

CSC[C@H](O)[C@H](O)S

1: C1-S2-C3-C4 74°; S2-C3-C4-O5 -175°; C3-C4-O5-H15 -179°; C3-C4-C6-O7 -178°; C4-C6-O7-H17 -163° | 0.00
2: C1-S2-C3-C4 -179°; S2-C3-C4-O5 -176°; C3-C4-O5-H15 -179°; C3-C4-C6-O7 -180°; C4-C6-O7-H17 -163° | 2.94
3: C1-S2-C3-C4 -73°; S2-C3-C4-O5 -54°; C3-C4-O5-H15 42°; C3-C4-C6-O7 -55°; C4-C6-O7-H17 -165° | 6.56
4: C1-S2-C3-C4 179°; S2-C3-C4-O5 -174°; C3-C4-O5-H15 -68°; C3-C4-C6-O7 180°; C4-C6-O7-H17 -41°; hydrogen bond O7-H···O5 2.23 Å | 8.58

CSC[C@H](O)[C@@H](O)S

1: C1-S2-C3-C4 -81°; S2-C3-C4-O5 69°; C3-C4-O5-H15 -172°; C3-C4-C6-O7 175°; C4-C6-O7-H17 179°; hydrogen bond O5-H···O7 2.15 Å | 0.00
2: C1-S2-C3-C4 103°; S2-C3-C4-O5 -51°; C3-C4-O5-H15 54°; C3-C4-C6-O7 64°; C4-C6-O7-H17 58° | 3.31
3: C1-S2-C3-C4 80°; S2-C3-C4-O5 -70°; C3-C4-O5-H15 -171°; C3-C4-C6-O7 171°; C4-C6-O7-H17 173°; hydrogen bond O5-H···O7 2.14 Å | 3.34
4: C1-S2-C3-C4 -98°; S2-C3-C4-O5 -179°; C3-C4-O5-H15 177°; C3-C4-C6-O7 62°; C4-C6-O7-H17 41°; hydrogen bond O7-H···O5 2.25 Å | 3.71
5: C1-S2-C3-C4 -177°; S2-C3-C4-O5 -171°; C3-C4-O5-H15 176°; C3-C4-C6-O7 66°; C4-C6-O7-H17 43°; hydrogen bond O7-H···O5 2.23 Å | 5.74